**Reaction thermochemistry, calculated (gas phase, 298.15 K, ±2 to 5 kJ/mol)**

reaction: heat of reaction (kJ/mol), Gibbs energy of reaction (kJ/mol), log10 K
- COC(=O)C=Cc1cccc(-c2ccco2)c1 + Br (hydrogen bromide) ⇌ COC(=O)CC(Br)c1cccc(-c2ccco2)c1: -52, -4, 0.8
- COC(=O)C=Cc1cccc(-c2ccco2)c1 + O (water) ⇌ COC(=O)C(O)Cc1cccc(-c2ccco2)c1: -33, 18, -3.1
- COC(=O)C=Cc1cccc(-c2ccco2)c1 + Br (hydrogen bromide) ⇌ COC(=O)C(Br)Cc1cccc(-c2ccco2)c1: -45, 3, -0.5
- COC(=O)C=Cc1cccc(-c2ccco2)c1 + O[N+](=O)[O-] (nitric acid) ⇌ COC(=O)C=Cc1cccc(-c2ccco2)c1[N+](=O)[O-] + O (water): -93, -86, 15.1
- COC(=O)C=Cc1cccc(-c2ccco2)c1 + Cl (hydrogen chloride) ⇌ COC(=O)C(Cl)Cc1cccc(-c2ccco2)c1: -36, 12, -2.1
- COC(=O)C=Cc1cccc(-c2ccco2)c1 + [H][H] (hydrogen) ⇌ COC(=O)CCc1cccc(-c2ccco2)c1: -106, -68, 11.8
- COC(=O)C=Cc1cccc(-c2ccco2)c1 + BrBr (bromine) ⇌ COC(=O)C(Br)C(Br)c1cccc(-c2ccco2)c1: -88, -36, 6.4
- COC(=O)C=Cc1cccc(-c2ccco2)c1 + O (water) ⇌ CO (methanol) + O=C(O)C=Cc1cccc(-c2ccco2)c1: 22, 16, -2.9
- O=Cc1cc2sccc2c2ccc(C(F)F)cc12 + O[N+](=O)[O-] (nitric acid) ⇌ O=Cc1cc2sccc2c2c([N+](=O)[O-])cc(C(F)F)cc12 + O (water): -95, -89, 15.6
- O=Cc1cc2sccc2c2ccc(C(F)F)cc12 + ClCl (chlorine) ⇌ O=Cc1cc2sccc2c2ccc(C(F)F)c(Cl)c12 + Cl (hydrogen chloride): -87, -85, 14.8
- O=Cc1cc2sccc2c2ccc(C(F)F)cc12 + C (methane) ⇌ Cc1ccc2c(c1)c(C=O)cc1sccc12 + FCF: 20, 10, -1.8
- O=Cc1cc2sccc2c2ccc(C(F)F)cc12 + CO (methanol) ⇌ COC(O)c1cc2sccc2c2ccc(C(F)F)cc12: -38, 15, -2.7
- O=Cc1cc2sccc2c2ccc(C(F)F)cc12 + [H][H] (hydrogen) ⇌ OCc1cc2sccc2c2ccc(C(F)F)cc12: -64, -28, 5.0
- O=Cc1cc2sccc2c2ccc(C(F)F)cc12 + OO (hydrogen peroxide) ⇌ O=C(O)c1cc2sccc2c2ccc(C(F)F)cc12 + O (water): -359, -353, 61.8
- O=Cc1cc2sccc2c2ccc(C(F)F)cc12 + C (methane) ⇌ C=O (formaldehyde) + Cc1cc2sccc2c2ccc(C(F)F)cc12: 45, 39, -6.8
- O=Cc1cc2sccc2c2ccc(C(F)F)cc12 + O (water) ⇌ OC(O)c1cc2sccc2c2ccc(C(F)F)cc12: -20, 27, -4.8
- Fc1ncc(-c2ccccc2)cn1 + ClCl (chlorine) ⇌ Fc1ncc(-c2ccccc2Cl)cn1 + Cl (hydrogen chloride): -116, -115, 20.2
- Fc1ncc(-c2ccccc2)cn1 + O[N+](=O)[O-] (nitric acid) ⇌ O=[N+]([O-])c1cccc(-c2cnc(F)nc2)c1 + O (water): -122, -117, 20.6
- Fc1ncc(-c2ccccc2)cn1 + O[N+](=O)[O-] (nitric acid) ⇌ O=[N+]([O-])c1ccc(-c2cnc(F)nc2)cc1 + O (water): -122, -116, 20.4
- Fc1ncc(-c2ccccc2)cn1 + ClCl (chlorine) ⇌ Fc1ncc(-c2ccccc2)c(Cl)n1 + Cl (hydrogen chloride): -120, -119, 20.8
- CN(C)c1cccc2cc[nH]c12 + O[N+](=O)[O-] (nitric acid) ⇌ CN(C)c1c([N+](=O)[O-])ccc2cc[nH]c12 + O (water): -114, -109, 19.2
- CN(C)c1cccc2cc[nH]c12 + ClCl (chlorine) ⇌ CN(C)c1cccc2cc(Cl)[nH]c12 + Cl (hydrogen chloride): -112, -111, 19.5
- CN(C)c1cccc2cc[nH]c12 + ClCl (chlorine) ⇌ CN(C)c1cc(Cl)cc2cc[nH]c12 + Cl (hydrogen chloride): -125, -123, 21.5
- CN(C)c1cccc2cc[nH]c12 + O[N+](=O)[O-] (nitric acid) ⇌ CN(C)c1cccc2c([N+](=O)[O-])c[nH]c12 + O (water): -131, -125, 22.0
- CN(C)c1cccc2cc[nH]c12 + ClCl (chlorine) ⇌ CN(CCl)c1cccc2cc[nH]c12 + Cl (hydrogen chloride): -139, -138, 24.1
- CC(=O)NCC(=S)CF + ClCl (chlorine) ⇌ CC(=O)NC(Cl)C(=S)CF + Cl (hydrogen chloride): -119, -115, 20.1
- CC(=O)NCC(=S)CF + C (methane) ⇌ CCNC(C)=O + FCC=S: 37, 26, -4.6
- CC(=O)NCC(=S)CF + ClCl (chlorine) ⇌ CC(=O)NCC(=S)C(F)Cl + Cl (hydrogen chloride): -118, -113, 19.8
- CC(=O)NCC(=S)CF + O (water) ⇌ CC(=O)O (acetic acid) + NCC(=S)CF: 28, 23, -4.1
- CC(=O)NCC(=S)CF + C (methane) ⇌ CC (ethane) + O=CNCC(=S)CF: 47, 48, -8.3
- CC(=O)Nc1ncccc1C(C)(C)C + O (water) ⇌ CC(=O)O (acetic acid) + CC(C)(C)c1cccnc1N: -11, -19, 3.3
- CC(=O)Nc1ncccc1C(C)(C)C + ClCl (chlorine) ⇌ CC(=O)Nc1ncccc1C(C)(C)CCl + Cl (hydrogen chloride): -120, -117, 20.5
- CC(=O)Nc1ncccc1C(C)(C)C + C (methane) ⇌ CC (ethane) + CC(=O)Nc1ncccc1C(C)C: -2, -9, 1.6
- CC(=O)Nc1ncccc1C(C)(C)C + O[N+](=O)[O-] (nitric acid) ⇌ CC(=O)Nc1nc([N+](=O)[O-])ccc1C(C)(C)C + O (water): -126, -120, 21.0
- CC(=O)Nc1ncccc1C(C)(C)C + ClCl (chlorine) ⇌ CC(=O)Nc1nccc(Cl)c1C(C)(C)C + Cl (hydrogen chloride): -92, -89, 15.6
- CC(=O)Nc1ncccc1C(C)(C)C + C (methane) ⇌ CC(=O)Nc1ncccc1C + CC(C)C (isobutane): -8, -19, 3.4
- CC(=O)Nc1ncccc1C(C)(C)C + ClCl (chlorine) ⇌ CC(=O)Nc1ncc(Cl)cc1C(C)(C)C + Cl (hydrogen chloride): -118, -116, 20.3
- CC(=O)Nc1ncccc1C(C)(C)C + ClCl (chlorine) ⇌ CC(C)(C)c1cccnc1NC(=O)CCl + Cl (hydrogen chloride): -106, -102, 17.9
- NCc1cocn1 + O[N+](=O)[O-] (nitric acid) ⇌ NCc1coc([N+](=O)[O-])n1 + O (water): -81, -76, 13.3
- NCc1cocn1 + O[N+](=O)[O-] (nitric acid) ⇌ NCc1ncoc1[N+](=O)[O-] + O (water): -94, -89, 15.6
- NCc1cocn1 + ClCl (chlorine) ⇌ NCc1ncoc1Cl + Cl (hydrogen chloride): -104, -102, 17.9
- NCc1cocn1 + ClCl (chlorine) ⇌ NCc1coc(Cl)n1 + Cl (hydrogen chloride): -108, -106, 18.6
- NCc1cocn1 + ClCl (chlorine) ⇌ NC(Cl)c1cocn1 + Cl (hydrogen chloride): -139, -136, 23.9
- NCc1cocn1 + C (methane) ⇌ CN (methylamine) + Cc1cocn1: 17, 9, -1.5
- C#CN1CC(C#N)CC1=O + [H][H] (hydrogen) ⇌ C=CN1CC(C#N)CC1=O: -219, -180, 31.5
- C#CN1CC(C#N)CC1=O + C (methane) ⇌ C#CN1CC(C)CC1=O + C#N (hydrogen cyanide): 23, 22, -3.8
- C#CN1CC(C#N)CC1=O + O (water) ⇌ C#CN1CC(C(N)=O)CC1=O: -82, -36, 6.4
- C#CN1CC(C#N)CC1=O + ClCl (chlorine) ⇌ C#CN1CC(C#N)C(Cl)C1=O + Cl (hydrogen chloride): -101, -98, 17.2
- C#CN1CC(C#N)CC1=O + ClCl (chlorine) ⇌ C#CN1CC(Cl)(C#N)CC1=O + Cl (hydrogen chloride): -101, -98, 17.2
- CN(C)c1ccncc1C=O + CO (methanol) ⇌ COC(O)c1cnccc1N(C)C: -43, 12, -2.1
- CN(C)c1ccncc1C=O + ClCl (chlorine) ⇌ CN(C)c1ccnc(Cl)c1C=O + Cl (hydrogen chloride): -118, -116, 20.4
- CN(C)c1ccncc1C=O + NO (hydroxylamine) ⇌ CN(C)c1ccncc1C=NO + O (water): -53, -48, 8.4
- CN(C)c1ccncc1C=O + C (methane) ⇌ C=O (formaldehyde) + Cc1cnccc1N(C)C: 49, 43, -7.5
- CN(C)c1ccncc1C=O + O (water) ⇌ CN(C)c1ccncc1C(O)O: -21, 28, -4.9
- CN(C)c1ccncc1C=O + [H][H] (hydrogen) ⇌ CN(C)c1ccncc1CO: -64, -27, 4.7
- CN(C)c1ccncc1C=O + C#N (hydrogen cyanide) ⇌ CN(C)c1ccncc1C(O)C#N: -45, 2, -0.4
- CN(C)c1ccncc1C=O + CN (methylamine) ⇌ CN=Cc1cnccc1N(C)C + O (water): -20, -15, 2.7
- CC(=O)NCNC(=O)CN(C)C + ClCl (chlorine) ⇌ CN(C)CC(=O)NCNC(=O)CCl + Cl (hydrogen chloride): -108, -102, 17.9
- CC(=O)NCNC(=O)CN(C)C + ClCl (chlorine) ⇌ CC(=O)NCNC(=O)C(Cl)N(C)C + Cl (hydrogen chloride): -127, -123, 21.6
- CC(=O)NCNC(=O)CN(C)C + O (water) ⇌ CC(=O)O (acetic acid) + CN(C)CC(=O)NCN: 27, 20, -3.5
- CC(=O)NCNC(=O)CN(C)C + C (methane) ⇌ CC (ethane) + CN(C)CC(=O)NCNC=O: 40, 39, -6.8
- N#CCCCCC(=O)N=[N+]=[N-] + C (methane) ⇌ CC#N (acetonitrile) + CCCCC(=O)N=[N+]=[N-]: 10, 3, -0.6
- N#CCCCCC(=O)N=[N+]=[N-] + [H][H] (hydrogen) ⇌ N#CCCCCC(N)=O + N#N (nitrogen): -351, -357, 62.5
- N#CCCCCC(=O)N=[N+]=[N-] ⇌ N#CCCCCN=C=O + N#N (nitrogen): -223, -270, 47.3
- N#CCCCCC(=O)N=[N+]=[N-] + C (methane) ⇌ C#N (hydrogen cyanide) + CCCCCC(=O)N=[N+]=[N-]: 44, 40, -7.1
- N#CCCCCC(=O)N=[N+]=[N-] + ClCl (chlorine) ⇌ N#CC(Cl)CCCC(=O)N=[N+]=[N-] + Cl (hydrogen chloride): -100, -97, 17.0
- N#CCCCCC(=O)N=[N+]=[N-] + C#C (acetylene) ⇌ N#CCCCCC(=O)n1ccnn1: -250, -195, 34.2
- N#CCCCCC(=O)N=[N+]=[N-] + ClCl (chlorine) ⇌ N#CCCCC(Cl)C(=O)N=[N+]=[N-] + Cl (hydrogen chloride): -108, -101, 17.8
- N#CCCCCC(=O)N=[N+]=[N-] + O (water) ⇌ [N-]=[N+]=NC(=O)CCCCC(N)=O: -75, -24, 4.2
- O=CCC(=O)Nc1cccc([N+](=O)[O-])c1 + NO (hydroxylamine) ⇌ O=C(CC=NO)Nc1cccc([N+](=O)[O-])c1 + O (water): -58, -50, 8.7
- O=CCC(=O)Nc1cccc([N+](=O)[O-])c1 + OO (hydrogen peroxide) ⇌ O=C(O)CC(=O)Nc1cccc([N+](=O)[O-])c1 + O (water): -371, -365, 63.9
- O=CCC(=O)Nc1cccc([N+](=O)[O-])c1 + ClCl (chlorine) ⇌ O=CCC(=O)Nc1ccc(Cl)c([N+](=O)[O-])c1 + Cl (hydrogen chloride): -92, -90, 15.7
- O=CCC(=O)Nc1cccc([N+](=O)[O-])c1 + O[N+](=O)[O-] (nitric acid) ⇌ O=CCC(=O)Nc1cccc([N+](=O)[O-])c1[N+](=O)[O-] + O (water): -70, -63, 11.0
- O=CCC(=O)Nc1cccc([N+](=O)[O-])c1 + ClCl (chlorine) ⇌ O=CC(Cl)C(=O)Nc1cccc([N+](=O)[O-])c1 + Cl (hydrogen chloride): -100, -96, 16.8
- O=CCC(=O)Nc1cccc([N+](=O)[O-])c1 + O[N+](=O)[O-] (nitric acid) ⇌ O=CCC(=O)Nc1cc([N+](=O)[O-])ccc1[N+](=O)[O-] + O (water): -101, -94, 16.5
- O=CCC(=O)Nc1cccc([N+](=O)[O-])c1 + C (methane) ⇌ CC(=O)Nc1cccc([N+](=O)[O-])c1 + CC=O (acetaldehyde): 10, -3, 0.5
- O=CCC(=O)Nc1cccc([N+](=O)[O-])c1 + C#N (hydrogen cyanide) ⇌ N#CC(O)CC(=O)Nc1cccc([N+](=O)[O-])c1: -57, -7, 1.3